Electron affinities of radicals, calculated (isolated molecules, 298.15 K, machine-learned potential, ±0.5 kcal/mol)

| radical | anion | electron affinity (kcal/mol) |
| --- | --- | --- |
| CC(C)(C)c1cocc1[O] | CC(C)(C)c1cocc1[O-] | 43.2 |
| C=C(C)C1C=CCCC1C[NH] | C=C(C)C1C=CCCC1C[NH-] | 21.5 |
| [O]c1ccc(S)cc1 | [O-]c1ccc(S)cc1 | 56.0 |
| Oc1ccc([S])cc1 | Oc1ccc([S-])cc1 | 50.7 |